**Electron affinities of radicals (computed, isolated molecules, 298.15 K, ±1.9 kJ/mol)**

| radical | anion | electron affinity (kJ/mol) |
| --- | --- | --- |
| [CH2]C(=O)NCOCCl | [CH2-]C(=O)NCOCCl | 194.4 |
| CC(=O)[N]COCCl | CC(=O)[N-]COCCl | 307.4 |